## Reaction enthalpies from bond strengths (calculated, isolated molecules, 298.15 K, bond dissociation enthalpies in kcal/mol, ±0.5 kcal/mol)

CC(F)C[N+](=O)[O-] + S → CC(F)CS + O=[NH+][O-]
Broken: C-N in CC(F)C[N+](=O)[O-] 60.7, S-H in S 90.9
Formed: C-S in CC(F)CS 75.9, N-H in O=[NH+][O-] 70.4
ΔH = 151.6 - 146.3 = 5.3 kcal/mol